Reaction enthalpies from bond strengths (calculated, isolated molecules, 298.15 K, bond dissociation enthalpies in kJ/mol, ±1.9 kJ/mol):

CCCNC(=O)COC + hydrogen sulfide (S) → COCC(=O)NCS + ethane (CC); broken C-C in CCCNC(=O)COC 345.2, S-H in hydrogen sulfide (S) 380.5; formed C-S in COCC(=O)NCS 287.0, C-H in ethane (CC) 422.8; ΔH 725.7 - 709.8 = 15.9 kJ/mol

N=CCC=O + hydrogen chloride (Cl) → N=C(Cl)CC=O + hydrogen ([H][H]); broken C-H in N=CCC=O 401.2, Cl-H in hydrogen chloride (Cl) 431.1; formed C-Cl in N=C(Cl)CC=O 356.5, H-H in hydrogen ([H][H]) 435.4; ΔH 832.3 - 791.9 = 40.4 kJ/mol